# Enthalpies of homolysis (calculated, isolated molecules, 298.15 K, ±0.4 kcal/mol)

## C#CCCCS

bond: radicals formed, enthalpy of homolysis (kcal/mol)
- C-S: C#CCC[CH2] + [SH], 75.4
- C-C: C#C[CH2] + [CH2]CS, 78.3
- C-C: C#CC[CH2] + [CH2]S, 84.8
- S-H: C#CCCC[S] + [H], 87.0
- C-H: C#C[CH]CCS + [H], 89.7
- C-H: C#CCC[CH]S + [H], 94.6
- C-H: C#CC[CH]CS + [H], 98.8
- C-C: [C]#C + [CH2]CCS, 125.7
- C-H: [C]#CCCCS + [H], 133.1

## C=CCS(=O)(=O)O

- C-S: [CH2]C=C + O=[S](=O)O, 64.4
- C-H: C=C[CH]S(=O)(=O)O + [H], 89.8
- O-S: C=CC[S](=O)=O + [OH], 90.2
- C-C: [CH]=C + [CH2]S(=O)(=O)O, 103.9
- O-H: C=CCS([O])(=O)=O + [H], 108.9
- C-H: C=[C]CS(=O)(=O)O + [H], 110.2
- C-H: [CH]=CCS(=O)(=O)O + [H], 111.8